**Electron affinities of radicals, computed (gas phase, 298.15 K, from a machine-learned potential, ±0.5 kcal/mol)**

radical	anion	electron affinity (kcal/mol)
N#C[CH]C(O)C(O)CCF	N#C[CH-]C(O)C(O)CCF	51.0
N#CCC([O])C(O)CCF	N#CCC([O-])C(O)CCF	75.5
N#CCC(O)C([O])CCF	N#CCC(O)C([O-])CCF	73.4
[C]#Cc1ccc2ccc(-c3ccccc3)cc2n1	[C-]#Cc1ccc2ccc(-c3ccccc3)cc2n1	81.6